Geometry, computed (gas phase, Å, at the energy minimum)

19
C6H11NS
C 0.1436 0.0565 -0.9077
H 0.7489 2.1108 -0.3528
H 0.6781 -1.6826 1.2599
H -1.6892 2.0782 -0.2680
S 1.2858 0.6485 1.4773
H 2.4236 -1.4328 1.1312
H -1.9233 -0.3962 -1.4282
H -1.2714 2.0211 1.4519
C -1.1837 1.4929 0.5057
H 1.1204 -1.8738 -1.1420
C 0.2644 1.2376 0.0792
H 0.1615 0.4266 -1.9329
C 1.3011 -0.9059 -0.6704
H -1.4658 -0.2696 1.4241
N -1.8044 0.1743 0.5778
C -1.2537 -0.5412 -0.5800
C 1.4523 -1.0421 0.8372
H -1.2080 -1.6103 -0.3745
H 2.2199 -0.4921 -1.0877

Structure: C1C[C@H]2CNC[C@H]2S1

19
C6H11NS
H -0.8756 -2.6348 -0.8042
H 1.4197 -0.0074 0.1344
H -0.1781 2.7388 -1.7582
C 0.4082 1.9197 -1.3501
C -0.1358 -1.9316 -0.4272
H -0.9038 1.9378 0.3836
C 0.3690 0.2125 0.3531
S -0.0176 0.3614 -2.2487
H 0.6821 -0.5053 2.3972
H 0.7807 2.3256 0.7528
H -1.5181 -0.3036 -0.5034
C -0.0352 -0.5808 1.5811
H 1.4621 2.1255 -1.5248
H 0.8361 -2.1926 -0.8499
H -0.8776 -2.4639 1.4277
H -1.0106 -0.2431 1.9460
C 0.1332 1.6916 0.1476
C -0.4589 -0.4784 -0.7146
N -0.0797 -1.9714 1.0576

Structure: C1C[C@H]2CNC[C@@H]2S1

26
C8H14N2O2
C -0.2075 -0.5372 0.0084
C 0.5727 1.5303 1.0600
H 0.7779 2.0139 2.0150
H -0.9858 -0.6367 -2.4025
H -0.0760 1.7139 -1.5791
C 2.0668 -0.9015 -0.0550
H -0.3475 -0.1338 2.1321
O -0.7447 -1.8315 0.0846
H 2.4074 -0.1489 1.9817
C -0.9187 1.6751 -0.8777
H 2.3375 -1.9349 -0.2685
H 2.8883 -0.2530 -0.3548
H -2.6582 -2.1527 -0.5872
H -2.1481 0.2713 0.0981
C 0.3328 0.0302 1.2997
H -1.3784 -2.7250 -1.6959
O 0.9265 -0.5335 -0.8437
H -0.4179 3.1838 0.4111
H 1.5154 -1.6734 1.9053
C -1.3310 0.2483 -0.6266
H 1.4719 1.6335 0.4362
N -1.7296 -0.6456 -1.7124
H -1.7449 2.2579 -1.2806
C 1.6625 -0.7114 1.4199
C -1.6868 -1.9279 -1.0243
N -0.5847 2.1888 0.4563

Structure: C1C[C@H]2CNC[C@H]3NCO[C@]23O1

26
C8H14N2O2
H 1.5574 1.3168 -2.8736
H -0.6960 0.6264 2.8044
H -2.9211 -0.2039 1.2621
H -2.8047 -1.4934 -1.1514
N 0.9321 -0.4010 2.0099
H -1.4210 1.5556 0.4997
C -0.0757 0.6445 1.9077
H -3.0538 0.2626 -1.1190
C 1.5976 1.0555 -1.8185
H 0.7100 -1.7313 -0.4883
C -2.0602 -0.4788 0.6555
H 0.4562 1.5980 1.9047
H 2.3759 1.6357 -1.3240
C -0.1879 0.2383 -0.6040
H 2.5740 -1.1605 0.9557
O -1.1206 -0.3824 -1.4887
H 0.4964 -1.3064 2.1356
N 1.8170 -0.3651 -1.6441
H -1.6791 -1.4410 1.0062
C -0.9630 0.5766 0.6647
C 1.0239 -0.6893 -0.4554
C -2.3770 -0.5462 -0.8301
O 0.3504 1.3940 -1.1830
H 2.2784 0.5597 0.7706
C 1.7897 -0.4154 0.8332
H 1.4012 -0.8492 -2.4299

Structure: C1C[C@H]2CNC[C@@H]3NCO[C@]23O1

48
C16H29N3
H 1.3233 0.4111 -0.2076
C -2.7877 1.9461 -0.7834
H -1.2436 -0.7938 0.3760
H -3.0734 0.1765 3.4927
H 3.3917 0.0354 -0.3242
C 2.5379 -1.9204 -0.6892
H -3.1549 -0.2597 1.0873
C 1.1094 -1.4609 -0.9699
H 2.4792 0.8546 -2.3499
H -3.6620 2.5911 -0.8602
H -1.6987 3.6346 -1.6731
H 2.4788 -1.8430 1.4730
N 0.7447 -0.4002 -0.0288
H 0.9393 -4.2387 0.5594
H -0.9740 -0.6215 2.5471
H 3.1771 -0.4476 -3.2794
C 2.6120 -0.2267 -2.3759
C 0.9514 -3.1505 0.5985
H -3.0349 1.0058 -1.2780
N -2.5590 0.7830 2.8688
C 3.3773 -0.7261 -1.1054
H 2.7223 -2.7127 -1.4256
C -3.1578 0.7452 1.5329
H 1.2552 -1.7946 -3.1010
C -1.1430 0.4110 2.8842
H 0.7191 1.0636 2.0326
C -2.3768 1.7086 0.6650
C 1.2317 -0.9552 -2.4037
H 0.3809 -2.8416 1.4722
H 3.1418 -3.3580 0.8456
C -0.6607 -0.0080 -0.0977
N 0.2921 -2.6140 -0.6279
H 0.4205 -0.2940 -2.7044
H -0.7946 0.4763 3.9150
H 0.5719 2.2707 -0.8092
C -1.5247 2.5915 -1.4143
H -2.4141 2.6747 1.1822
H -0.4138 2.3712 2.4090
C -0.4013 2.4660 -0.3539
H -1.2483 2.0812 -2.3363
H -1.0168 0.0494 -1.1343
C -0.8836 1.3507 0.5831
C 2.4047 -2.5762 0.6731
H -0.3097 3.3939 0.2143
H -4.1983 1.0623 1.6167
H 0.3866 -3.2931 -1.3726
C -0.3298 1.3587 2.0058
H 4.4124 -0.9765 -1.3289

Structure: C1C[C@H]2CNCC[C@]2(CN[C@@]23CCC[C@H]2CCN3)C1

48
C16H29N3
C -0.1447 3.4239 2.0002
H 2.4441 -1.9013 1.9508
C 1.7694 -3.0889 -2.0670
H 0.0684 -3.5815 1.0549
H 2.3571 -4.3587 0.1441
C 0.5653 -2.6161 1.1861
H 0.2989 -4.4480 -1.2583
C -1.6082 3.5159 1.5105
C 0.3352 2.0167 1.6084
C 0.3279 -3.5384 -1.8748
H 1.8147 -2.3762 -2.8902
H 2.7336 -1.5371 -0.8624
C -1.1517 2.3137 -1.9467
C -1.9215 2.1678 0.8394
H -1.3218 -0.1611 -0.5497
C 2.0047 -2.8484 1.6339
H -0.0613 3.5894 3.0729
H 3.7511 -3.3065 0.3675
H -1.3569 1.2879 -2.2631
C -0.0833 2.3262 -0.8567
H 2.0921 -3.5593 2.4548
C -0.5443 1.6112 0.4226
H 2.4483 -3.9126 -2.2845
C -2.9229 2.2524 -0.3139
C 0.7035 -1.9281 -0.1873
H -3.8227 2.7778 0.0105
H -0.9901 -0.3281 1.1718
H 0.1515 3.3679 -0.6194
H 1.0593 -0.0917 -0.8843
H -0.8014 2.8523 -2.8274
H 0.4671 4.1860 1.5186
H -2.2791 3.8900 -1.3394
H -1.7216 4.3334 0.7958
H -0.0202 -2.0269 1.8890
H -2.3321 1.4909 1.5974
N -2.4163 2.9023 -1.5173
H -2.3041 3.7152 2.3244
H -0.1888 -3.7481 -2.8101
N 0.7093 -0.4814 -0.0162
C 2.6624 -3.3270 0.3431
H 0.1583 1.3154 2.4282
C 2.0838 -2.4029 -0.7361
C -0.6062 0.0973 0.2411
H -1.1612 -2.5925 -0.8032
H -3.2321 1.2435 -0.5993
H 1.3978 1.9748 1.3734
H 0.8482 1.8874 -1.2238
N -0.2595 -2.3785 -1.2088

Structure: C1C[C@H]2CNCC[C@@]2(CN[C@]23CCC[C@H]2CCN3)C1